Calculated conformers of Nc1ccc(CCC2CC2)cc1 (gas phase, atoms numbered as in the SMILES, hydrogens last, from a machine-learned potential, ±0.4 kJ/mol)

conformer: shape | energy above the lowest (kJ/mol)
1: H13-N1-C2-C3 -155°; C4-C5-C6-C7 -78°; C5-C6-C7-C8 -63°; C6-C7-C8-C9 -152° | 0.00
2: H13-N1-C2-C3 -28°; C4-C5-C6-C7 -90°; C5-C6-C7-C8 180°; C6-C7-C8-C9 -83° | 0.95
3: H13-N1-C2-C3 155°; C4-C5-C6-C7 -89°; C5-C6-C7-C8 180°; C6-C7-C8-C9 -154° | 0.98
4: H13-N1-C2-C3 -156°; C4-C5-C6-C7 -79°; C5-C6-C7-C8 -65°; C6-C7-C8-C9 86° | 1.05